**Dissociation curves of OC(O)CCl and OC=O, O···H (calculated, gas phase, molecules kept rigid in the shapes that they have in contact, zero with the same shapes far apart, ±0.4 kJ/mol)**

distance (Å): energy (kJ/mol)
- 1.33: -11
- 1.53: -55
- 1.73: -64
- 1.93: -59
- 2.13: -51
- 2.43: -37
- 2.73: -26
- 3.23: -15
- 3.73: -9
- 4.73: -4
- 5.73: -2
- 7.73: -1